Computed reaction energies (isolated molecules, 298.15 K, ±3 kJ/mol)

reaction                                                                                                                       ΔH (kJ/mol)
CN(CCC#N)C(=O)Cc1ccc([N+](=O)[O-])cc1 + chlorine (ClCl) -> CN(CC(Cl)C#N)C(=O)Cc1ccc([N+](=O)[O-])cc1 + hydrogen chloride (Cl)  -97.7
CN(CCC#N)C(=O)Cc1ccc([N+](=O)[O-])cc1 + methane (C) -> CC(=O)N(C)CCC#N + Cc1ccc([N+](=O)[O-])cc1                               5.6
CN(CCCO)C(=O)CC(C)(C)C -> CN(CCC=O)C(=O)CC(C)(C)C + hydrogen ([H][H])                                                          70.4
CN(CCCO)C(=O)CC(C)(C)C + water (O) -> CC(C)(C)CC(=O)O + CNCCCO                                                                 12.3
CN(CCCl)C(=O)CCO -> CN(CCCl)C(=O)CC=O + hydrogen ([H][H])                                                                      89.4
CN(CCCl)C(=O)CCO -> C=CC(=O)N(C)CCCl + water (O)                                                                               51.3
CN(CCF)C(=O)CC1CC1 + water (O) -> CNCCF + carboxymethylcyclopropane (O=C(O)CC1CC1)                                             21.6
CN(CCF)C(=O)CC1CC1 + hydrogen ([H][H]) -> CCCCC(=O)N(C)CCF                                                                     -148.9